Conformers (computed, gas phase, atoms numbered as in the SMILES, hydrogens last, machine-learned potential, ±0.004 eV)

C#Cc1nnnc2onc(/C=N\O)c12

conformer: shape | energy above the lowest (eV)
1: N9-C10-C11-N12 130°; C11-N12-O13-H17 178° | 0.000
2: N9-C10-C11-N12 0°; C11-N12-O13-H17 0°; hydrogen bond O13-H···N9 1.82 Å | 0.032
3: N9-C10-C11-N12 1°; C11-N12-O13-H17 180° | 0.036

C#Cc1nnncc1CN

1: C7-C8-C9-N10 -10°; C8-C9-N10-H15 -77° | 0.000
2: C7-C8-C9-N10 109°; C8-C9-N10-H15 61° | 0.002
3: C7-C8-C9-N10 102°; C8-C9-N10-H15 -70° | 0.072

C#Cc1nnnn1[C@@](O)(Cl)SC

1: N6-N7-C8-O9 -10°; N7-C8-O9-H14 27°; N7-C8-S11-C12 65°; hydrogen bond O9-H···N6 2.02 Å | 0.000
2: N6-N7-C8-O9 134°; N7-C8-O9-H14 179°; N7-C8-S11-C12 63° | 0.075
3: N6-N7-C8-O9 8°; N7-C8-O9-H14 -11°; N7-C8-S11-C12 177°; hydrogen bond O9-H···N6 1.96 Å | 0.093
4: N6-N7-C8-O9 135°; N7-C8-O9-H14 177°; N7-C8-S11-C12 -73° | 0.099
5: N6-N7-C8-O9 9°; N7-C8-O9-H14 -173°; N7-C8-S11-C12 57° | 0.114

C#Cc1nnoc1C(=O)Nc1cc2nsnc2c(C(=O)OC)c1O

1: O6-C7-C8-O9 179°; C7-C8-N10-C11 -179°; C8-N10-C11-C12 -2°; C17-C18-C19-O20 -180°; C18-C19-O21-C22 180°; hydrogen bond O24-H···O20 1.63 Å | 0.000
2: O6-C7-C8-O9 -3°; C7-C8-N10-C11 -180°; C8-N10-C11-C12 -3°; C17-C18-C19-O20 -179°; C18-C19-O21-C22 -180°; hydrogen bond O24-H···O20 1.62 Å | 0.015

C#Cc1nnsc1[C@@H](C=C)[C@@H](S)OC(F)(F)F

1: S6-C7-C8-C9 -20°; C7-C8-C9-C10 -118°; C7-C8-C11-S12 175°; C8-C11-S12-H24 -161°; C8-C11-O13-C14 139° | 0.000
2: S6-C7-C8-C9 -64°; C7-C8-C9-C10 -10°; C7-C8-C11-S12 51°; C8-C11-S12-H24 42°; C8-C11-O13-C14 140° | 0.064
3: S6-C7-C8-C9 115°; C7-C8-C9-C10 -119°; C7-C8-C11-S12 57°; C8-C11-S12-H24 52°; C8-C11-O13-C14 134° | 0.065
4: S6-C7-C8-C9 108°; C7-C8-C9-C10 -2°; C7-C8-C11-S12 56°; C8-C11-S12-H24 -81°; C8-C11-O13-C14 136° | 0.122

C#Cc1nnsc1NN

1: S6-C7-N8-N9 21°; C7-N8-N9-H12 -144° | 0.000
2: S6-C7-N8-N9 -153°; C7-N8-N9-H12 -79° | 0.095
3: S6-C7-N8-N9 -152°; C7-N8-N9-H12 -143° | 0.250